## Calculated isomers (gas phase, 298.15 K)

### C14H20N4O4S (±1 kcal/mol)

isomer	relative enthalpy (kcal/mol)
CC(C)(O)Cc1ncnc(C(=O)N[C@H]2C[C@H]3COCS[C@H]3O2)n1	0.0
O=S(=O)(CCCO)CCc1nc([C@H](O)Nc2cccnc2)c[nH]1	7.9
O=C(O)[C@H]1COCO[C@@H]1CNC1(/C=N/c2ncsn2)CCCC1	17.1
CCO[C@]1([C@H](N)C(=O)Nc2cnnc(C(=O)OC)c2)CCCS1	17.2
CC(=O)N[C@]1(/N=C/COc2ccccc2N)CC[C@@H]1S(N)(=O)=O	17.4
C[C@]1(NS(=O)(=O)c2nccnn2)CC[C@H]2C[C@@H](C(=O)O)C[C@H]2C1	19.7
C[C@H]1C[C@H](Sc2nc(O)nc3c2[C@@H](NO)CO3)CN[C@]1(C)C=O	33.8
CN[C@]1(CCOCC=O)CCSC[C@H]1Oc1ncnnc1C=O	65.9
CS(=O)(=O)[C@]1(C#Cc2cnco2)CNCO[C@H]1N[C@@H]1CCCN1	73.4

### C6H12O3S (±0.2 kcal/mol)

isomer	relative enthalpy (kcal/mol)
CC/C=C\OCS(C)(=O)=O	0.0
CC/C=C/OCS(C)(=O)=O	0.2

### C20H30N2O (±0.3 kcal/mol)

isomer	relative enthalpy (kcal/mol)
C(#CN1CC[C@]2(/C=C/[C@@H]3CCOC3)CN[C@H]12)C1CCCCCC1	0.0
C(#CN1CC[C@]2(/C=C\[C@H]3CCOC3)CN[C@H]12)C1CCCCCC1	1.9
C(#CN1CC[C@]2(/C=C/[C@H]3CCOC3)CN[C@@H]12)C1CCCCCC1	34.1
C(#CN1CC[C@]2(/C=C/[C@@H]3CCOC3)CN[C@@H]12)C1CCCCCC1	34.2

### C8H16NO5P (±0.2 kcal/mol)

isomer	relative enthalpy (kcal/mol)
COP(=O)(OC)O[C@H]1CCC[C@@H]1C(N)=O	0.0
COP(=O)(OC)O[C@H]1CCC[C@H]1C(N)=O	1.7

### C8H16F2N2O (±0.2 kcal/mol)

isomer	relative enthalpy (kcal/mol)
CO[C@H]1NC[C@](C(C)C)(C(F)F)N1	0.0
CO[C@H]1NC[C@@](C(C)C)(C(F)F)N1	0.6

### C8H13ClO2 (±0.2 kcal/mol)

isomer	relative enthalpy (kcal/mol)
C=CO[C@H](/C=C/COC)CCl	0.0
C=CO[C@H](/C=C\COC)CCl	1.4

### C16H20N2O (±0.8 kcal/mol)

isomer	relative enthalpy (kcal/mol)
N[C@H]1CCCO[C@@H]1CNc1ccc2ccccc2c1	0.0
CC(=O)c1cccc2ccc(CCN)c(N(C)C)c12	10.3

### C14H19NO (±0.3 kcal/mol)

isomer	relative enthalpy (kcal/mol)
CC(=O)N[C@H]1CC[C@@H](Cc2ccccc2)C1	0.0
CC(=O)N[C@H]1CC[C@H](Cc2ccccc2)C1	1.8